## Proton affinities (computed, gas phase, 298.15 K, ±2 kJ/mol)

### NCC1CN1C(F)(F)F

| ion formed | atom | proton affinity (kJ/mol) |
| --- | --- | --- |
| [NH3+]CC1CN1C(F)(F)F | N | 902 |
| NCC1C[NH+]1C(F)(F)F | N | 884 |

### NCC1CNCNC1

| ion formed | atom | proton affinity (kJ/mol) |
| --- | --- | --- |
| NCC1CNC[NH2+]C1 | N | 972 |

### NCC1COCNC1F

| ion formed | atom | proton affinity (kJ/mol) |
| --- | --- | --- |
| [NH3+]CC1COCNC1F | N | 961 |
| NCC1COC[NH2+]C1F | N | 944 |

### NCC1NCCCN1

| ion formed | atom | proton affinity (kJ/mol) |
| --- | --- | --- |
| NCC1NCCC[NH2+]1 | N | 985 |
| [NH3+]CC1NCCCN1 | N | 966 |

### NCC=Cc1ncns1

| ion formed | atom | proton affinity (kJ/mol) |
| --- | --- | --- |
| [NH3+]CC=Cc1ncns1 | N | 950 |
| NCC=Cc1[nH+]cns1 | N | 908 |
| NCC=Cc1nc[nH+]s1 | N | 888 |

### NCCC1CCCC1

| ion formed | atom | proton affinity (kJ/mol) |
| --- | --- | --- |
| [NH3+]CCC1CCCC1 | N | 932 |

### NCCSC1CC1

| ion formed | atom | proton affinity (kJ/mol) |
| --- | --- | --- |
| [NH3+]CCSC1CC1 | N | 933 |

### NCCc1cccnn1

| ion formed | atom | proton affinity (kJ/mol) |
| --- | --- | --- |
| NCCc1cccn[nH+]1 | N | 986 |
| [NH3+]CCc1cccnn1 | N | 975 |
| NCCc1ccc[nH+]n1 | N | 950 |